Calculated bonds broken and formed (isolated molecules, 298.15 K, bond dissociation enthalpies in kcal/mol, from a machine-learned potential, ±0.4 kcal/mol)

COCN(C)C + hydrogen fluoride, F → COCF + dimethylamine, CNC: ΔH 6.8 kcal/mol
  broken: C-N in COCN(C)C 80.2, F-H in hydrogen fluoride, F 136.3
  formed: C-F in COCF 115.9, N-H in dimethylamine, CNC 93.8